# Computed geometry (isolated molecules, Å, at the energy minimum)

23
C7H12FNO2
F -1.14 0.51 -3.32
H 3.62 -0.17 2.55
H 1.98 0.68 -0.28
H 3.88 0.39 0.88
C 3.50 -0.42 1.50
C -2.32 0.22 0.16
C -2.35 0.68 -1.30
H -2.57 -0.85 0.21
H -0.70 1.50 0.79
C -1.22 0.01 -2.05
N 1.45 0.02 0.26
H -0.85 0.01 1.75
C 2.05 -0.72 1.23
H -2.19 1.76 -1.36
O 0.02 0.27 -1.47
H 4.08 -1.32 1.30
O 1.43 -1.57 1.85
H -0.07 -1.32 -0.14
H -1.37 -1.07 -2.13
H -3.08 0.75 0.74
H -3.29 0.44 -1.78
C -0.93 0.43 0.75
C 0.10 -0.23 -0.14

Structure: CC(=O)N[C@H]1CCC[C@@H](F)O1

27
C10H11F3N2O
C 2.24 0.97 2.60
C 0.64 -0.61 0.97
H -1.10 0.09 -0.84
N -2.96 -0.19 -2.24
C 1.83 1.44 1.36
C 1.02 0.65 0.54
H 2.87 1.59 3.23
N -0.46 0.66 -1.37
H -2.30 0.50 -4.17
F 1.49 -2.99 3.52
H -1.36 -0.79 -3.42
H -1.50 2.11 -2.48
C 1.86 -0.29 3.03
O 1.26 2.13 -1.30
H -0.14 1.36 -3.30
F -0.56 -2.39 3.31
H -3.50 -0.99 -2.54
H 0.05 -1.26 0.33
H -3.60 0.58 -2.15
C 0.62 1.22 -0.79
C 1.06 -1.08 2.21
C 0.62 -2.44 2.67
C -0.97 1.16 -2.63
H 2.18 -0.67 3.99
F 0.47 -3.29 1.65
H 2.14 2.41 1.00
C -1.92 0.13 -3.22

Structure: NCCNC(=O)c1cccc(C(F)(F)F)c1

19
C4H9F2NO2S
H -0.19 0.50 1.64
H 1.98 1.24 -1.78
N -0.12 1.12 0.85
H -0.77 -0.31 -1.40
O 2.02 0.12 0.41
H 1.81 -0.56 1.07
H -2.14 -0.38 0.81
H 0.28 1.99 1.18
F 0.11 1.90 -1.94
F 1.55 2.72 -0.53
H -2.65 -1.60 -0.41
S -0.42 -1.96 0.30
C 0.78 0.53 -0.11
H 0.83 -1.09 -1.53
C -2.11 -1.43 0.53
C 1.16 1.58 -1.15
C 0.11 -0.64 -0.84
H -2.52 -2.06 1.31
O 0.29 -1.71 1.59

Structure: C[S@](=O)C[C@@](N)(O)C(F)F